Molecules relaxed and distorted: computed positions (nm); atoms in the order of the SMILES, hydrogens last

O=C(/C=C\[C@H](O)F)c1ccc(C(F)(F)F)cc1

468.2 kJ/mol higher:
atom	x (nm)	y (nm)	z (nm)
O1	-0.0585	0.0453	-0.2242
C2	-0.0419	0.0858	-0.0972
C3	0.0032	0.2186	-0.0948
C4	0.0931	0.2914	-0.1561
C5	0.1377	0.2586	-0.3026
O6	0.0411	0.2356	-0.3887
F7	0.2083	0.1478	-0.2805
C8	-0.0425	-0.0240	0.0091
C9	0.0311	0.0112	0.1098
C10	0.0342	-0.1012	0.2127
C11	-0.0323	-0.2183	0.1928
C12	-0.0459	-0.3169	0.3050
F13	0.0592	-0.3109	0.3860
F14	-0.0556	-0.4434	0.2562
F15	-0.1541	-0.2868	0.3813
C16	-0.1076	-0.2256	0.0900
C17	-0.1041	-0.1337	-0.0149
H18	-0.0107	0.2625	0.0192
H19	0.1028	0.3969	-0.1323
H20	0.2096	0.3314	-0.3316
H21	-0.0238	0.1704	-0.3474
H22	0.0843	0.1036	0.1456
H23	0.0907	-0.0841	0.3283
H24	-0.1666	-0.3298	0.0754
H25	-0.1645	-0.1404	-0.1172

Relaxed:
atom	x (nm)	y (nm)	z (nm)
O1	-0.0759	0.0564	-0.2206
C2	-0.0368	0.0859	-0.1088
C3	0.0103	0.2230	-0.0767
C4	0.0813	0.3004	-0.1595
C5	0.1333	0.2607	-0.2959
O6	0.0357	0.2415	-0.3894
F7	0.2091	0.1450	-0.2800
C8	-0.0396	-0.0151	0.0007
C9	0.0304	0.0043	0.1196
C10	0.0288	-0.0935	0.2182
C11	-0.0437	-0.2102	0.1976
C12	-0.0503	-0.3141	0.3059
F13	0.0575	-0.3110	0.3846
F14	-0.0600	-0.4375	0.2557
F15	-0.1570	-0.2955	0.3847
C16	-0.1142	-0.2304	0.0791
C17	-0.1114	-0.1331	-0.0193
H18	-0.0168	0.2618	0.0207
H19	0.1070	0.4003	-0.1269
H20	0.2009	0.3365	-0.3347
H21	-0.0275	0.1784	-0.3513
H22	0.0883	0.0942	0.1349
H23	0.0841	-0.0797	0.3098
H24	-0.1696	-0.3219	0.0642
H25	-0.1640	-0.1468	-0.1127

FC[SiH2]F

96.6 kJ/mol higher:
atom	x (nm)	y (nm)	z (nm)
F1	-0.0144	-0.1879	-0.0319
C2	0.0377	-0.0797	0.0404
Si3	-0.0332	0.0768	-0.0352
F4	0.0397	0.2249	0.0610
H5	0.1464	-0.0840	0.0341
H6	0.0092	-0.0921	0.1449
H7	-0.1794	0.0788	-0.0209
H8	0.0063	0.0880	-0.1763

Relaxed:
atom	x (nm)	y (nm)	z (nm)
F1	-0.0144	-0.1879	-0.0319
C2	0.0377	-0.0797	0.0404
Si3	-0.0332	0.0768	-0.0352
F4	0.0275	0.2002	0.0449
H5	0.1464	-0.0840	0.0341
H6	0.0092	-0.0921	0.1449
H7	-0.1794	0.0788	-0.0209
H8	0.0063	0.0880	-0.1763

CC(=O)N/C=C\C=C/N

Relaxed:
atom	x (nm)	y (nm)	z (nm)
C1	-0.1103	0.2573	0.0838
C2	-0.0495	0.1384	0.1536
O3	-0.0536	0.1240	0.2741
N4	0.0089	0.0463	0.0700
C5	0.0635	-0.0723	0.1170
C6	0.1252	-0.1640	0.0403
C7	0.1439	-0.1583	-0.1046
C8	0.0502	-0.1264	-0.1954
N9	-0.0816	-0.0896	-0.1667
H10	-0.0916	0.3459	0.1436
H11	-0.0716	0.2714	-0.0168
H12	-0.2181	0.2425	0.0781
H13	0.0039	0.0617	-0.0294
H14	0.0554	-0.0834	0.2239
H15	0.1701	-0.2473	0.0928
H16	0.2408	-0.1870	-0.1432
H17	0.0757	-0.1238	-0.3004
H18	-0.1155	-0.1268	-0.0791
H19	-0.1460	-0.1083	-0.2416

319.3 kJ/mol higher:
atom	x (nm)	y (nm)	z (nm)
C1	-0.1250	0.2573	0.0868
C2	-0.0583	0.1417	0.1413
O3	-0.0565	0.1296	0.2653
N4	0.0053	0.0484	0.0774
C5	0.0686	-0.0784	0.1259
C6	0.1218	-0.1649	0.0448
C7	0.1336	-0.1538	-0.1052
C8	0.0508	-0.1295	-0.1908
N9	-0.0843	-0.0895	-0.1741
H10	-0.1047	0.3452	0.1432
H11	-0.0830	0.2677	-0.0175
H12	-0.2179	0.2262	0.0796
H13	-0.0039	0.0507	-0.0387
H14	0.0647	-0.0874	0.2166
H15	0.1749	-0.2489	0.1079
H16	0.2326	-0.1904	-0.1510
H17	0.0731	-0.1269	-0.2989
H18	-0.1141	-0.1257	-0.0807
H19	-0.1441	-0.1151	-0.2425

CN(C)C[C@H](C#N)[S@](C)=O

Relaxed:
atom	x (nm)	y (nm)	z (nm)
C1	0.0885	0.0361	-0.1896
N2	0.0665	0.0488	-0.0463
C3	0.1506	0.1538	0.0090
C4	0.0878	-0.0771	0.0229
C5	-0.0405	-0.1570	0.0469
C6	-0.1254	-0.1764	-0.0693
N7	-0.1963	-0.1907	-0.1597
S8	-0.1401	-0.0842	0.1871
C9	-0.2192	0.0510	0.1000
O10	-0.0390	-0.0246	0.2774
H11	0.0241	-0.0408	-0.2313
H12	0.1931	0.0106	-0.2125
H13	0.0646	0.1304	-0.2384
H14	0.1282	0.2478	-0.0411
H15	0.1299	0.1650	0.1153
H16	0.2578	0.1330	-0.0041
H17	0.1281	-0.0573	0.1223
H18	0.1592	-0.1416	-0.0300
H19	-0.0133	-0.2551	0.0861
H20	-0.1431	0.1122	0.0526
H21	-0.2736	0.1057	0.1765
H22	-0.2884	0.0104	0.0264

514.2 kJ/mol higher:
atom	x (nm)	y (nm)	z (nm)
C1	0.0856	0.0228	-0.1736
N2	0.0709	0.0487	-0.0523
C3	0.1448	0.1561	0.0024
C4	0.0973	-0.0765	0.0153
C5	-0.0273	-0.1580	0.0455
C6	-0.1381	-0.1756	-0.0683
N7	-0.1925	-0.1894	-0.1606
S8	-0.1474	-0.0778	0.1972
C9	-0.2136	0.0416	0.0990
O10	-0.0257	-0.0209	0.2849
H11	0.0409	-0.0316	-0.2314
H12	0.2062	0.0019	-0.2085
H13	0.0651	0.1321	-0.2369
H14	0.1386	0.2513	-0.0407
H15	0.1312	0.1626	0.1058
H16	0.2517	0.1396	-0.0010
H17	0.1363	-0.0584	0.1218
H18	0.1631	-0.1322	-0.0365
H19	-0.0129	-0.2619	0.1014
H20	-0.1372	0.1084	0.0449
H21	-0.2778	0.1066	0.1742
H22	-0.2807	0.0053	0.0160

Nc1nccc(Oc2ccccc2)n1

430.6 kJ/mol higher:
atom	x (nm)	y (nm)	z (nm)
N1	0.2843	0.1315	-0.1116
C2	0.2045	0.0512	-0.1594
N3	0.2111	0.0009	-0.2937
C4	0.1252	-0.0987	-0.3407
C5	0.0060	-0.1121	-0.2675
C6	-0.0038	-0.0596	-0.1415
O7	-0.1004	-0.0981	-0.0595
C8	-0.1065	-0.0424	0.0722
C9	-0.0344	-0.0882	0.1772
C10	-0.0524	-0.0455	0.2977
C11	-0.1590	0.0376	0.3302
C12	-0.2249	0.1031	0.2283
C13	-0.2183	0.0549	0.0881
N14	0.0835	0.0301	-0.0756
H15	0.3687	0.1565	-0.1766
H16	0.2661	0.1825	-0.0331
H17	0.1271	-0.1126	-0.4385
H18	-0.0698	-0.1774	-0.2901
H19	0.0309	-0.1885	0.1385
H20	0.0056	-0.0893	0.3745
H21	-0.1690	0.0841	0.4254
H22	-0.3130	0.1860	0.2436
H23	-0.2766	0.1003	0.0146

Relaxed:
atom	x (nm)	y (nm)	z (nm)
N1	0.2901	0.1288	-0.1150
C2	0.1940	0.0476	-0.1668
N3	0.2138	0.0010	-0.2900
C4	0.1191	-0.0825	-0.3349
C5	0.0084	-0.1190	-0.2616
C6	-0.0001	-0.0617	-0.1345
O7	-0.1084	-0.0934	-0.0604
C8	-0.1170	-0.0425	0.0689
C9	-0.0394	-0.0967	0.1702
C10	-0.0562	-0.0498	0.2999
C11	-0.1496	0.0497	0.3271
C12	-0.2267	0.1024	0.2243
C13	-0.2106	0.0563	0.0940
N14	0.0900	0.0206	-0.0859
H15	0.3553	0.1679	-0.1804
H16	0.2652	0.1831	-0.0345
H17	0.1340	-0.1212	-0.4349
H18	-0.0673	-0.1862	-0.2984
H19	0.0327	-0.1737	0.1471
H20	0.0038	-0.0912	0.3797
H21	-0.1624	0.0857	0.4282
H22	-0.2997	0.1794	0.2450
H23	-0.2694	0.0955	0.0124

C#CCC/C=C/c1ccco1

Relaxed:
atom	x (nm)	y (nm)	z (nm)
C1	0.1700	-0.2480	-0.4266
C2	0.1033	-0.1852	-0.3482
C3	0.0254	-0.1107	-0.2496
C4	0.0757	-0.1347	-0.1066
C5	-0.0063	-0.0605	-0.0062
C6	0.0429	0.0351	0.0737
C7	-0.0337	0.1091	0.1711
C8	0.0017	0.2071	0.2591
C9	-0.1169	0.2425	0.3305
C10	-0.2151	0.1636	0.2808
O11	-0.1668	0.0817	0.1836
H12	0.2281	-0.3030	-0.4963
H13	0.0303	-0.0042	-0.2724
H14	-0.0795	-0.1399	-0.2571
H15	0.0716	-0.2420	-0.0864
H16	0.1802	-0.1046	-0.0996
H17	-0.1115	-0.0855	0.0007
H18	0.1478	0.0616	0.0682
H19	0.1004	0.2482	0.2708
H20	-0.1275	0.3162	0.4081
H21	-0.3198	0.1537	0.3025

251.9 kJ/mol higher:
atom	x (nm)	y (nm)	z (nm)
C1	0.1724	-0.2494	-0.4214
C2	0.1051	-0.1871	-0.3592
C3	0.0223	-0.1074	-0.2475
C4	0.0735	-0.1395	-0.1067
C5	-0.0034	-0.0591	-0.0083
C6	0.0416	0.0411	0.0773
C7	-0.0370	0.1040	0.1705
C8	-0.0018	0.2017	0.2561
C9	-0.1161	0.2451	0.3338
C10	-0.2179	0.1654	0.2745
O11	-0.1623	0.0807	0.1919
H12	0.2249	-0.2980	-0.4949
H13	0.0244	0.0016	-0.2696
H14	-0.0790	-0.1426	-0.2569
H15	0.0609	-0.2359	-0.0868
H16	0.1831	-0.0982	-0.0929
H17	-0.1148	-0.0922	-0.0018
H18	0.1464	0.0609	0.0658
H19	0.1001	0.2556	0.2698
H20	-0.1313	0.3097	0.4051
H21	-0.3165	0.1593	0.3062

C[Si](C)(C)[C@H](O)/C=C\[C@@H]1CO1

Relaxed:
atom	x (nm)	y (nm)	z (nm)
C1	-0.1869	-0.1718	0.1897
Si2	-0.0432	-0.1212	0.0824
C3	-0.0915	-0.1226	-0.0976
C4	0.1044	-0.2315	0.1125
C5	0.0054	0.0569	0.1295
O6	-0.1103	0.1376	0.1043
C7	0.1291	0.1013	0.0578
C8	0.1402	0.1643	-0.0600
C9	0.0316	0.2046	-0.1511
C10	0.0574	0.2115	-0.2953
O11	0.0520	0.3308	-0.2179
H12	-0.1590	-0.1723	0.2953
H13	-0.2699	-0.1022	0.1773
H14	-0.2220	-0.2719	0.1640
H15	-0.1203	-0.2232	-0.1286
H16	-0.0089	-0.0902	-0.1611
H17	-0.1761	-0.0563	-0.1152
H18	0.1884	-0.2033	0.0490
H19	0.0795	-0.3355	0.0905
H20	0.1373	-0.2267	0.2164
H21	0.0277	0.0577	0.2370
H22	-0.0873	0.2288	0.1239
H23	0.2215	0.0753	0.1082
H24	0.2397	0.1890	-0.0956
H25	-0.0699	0.1877	-0.1186
H26	-0.0248	0.1974	-0.3644
H27	0.1559	0.1856	-0.3323

39.6 kJ/mol higher:
atom	x (nm)	y (nm)	z (nm)
C1	-0.1879	-0.1729	0.1922
Si2	-0.0419	-0.1183	0.0812
C3	-0.0947	-0.1247	-0.0985
C4	0.1015	-0.2282	0.1125
C5	0.0041	0.0562	0.1307
O6	-0.1095	0.1396	0.1027
C7	0.1294	0.1002	0.0570
C8	0.1404	0.1616	-0.0625
C9	0.0346	0.2024	-0.1566
C10	0.0562	0.2133	-0.2975
O11	0.0524	0.3320	-0.2143
H12	-0.1597	-0.1728	0.2943
H13	-0.2694	-0.1018	0.1788
H14	-0.2200	-0.2726	0.1624
H15	-0.1207	-0.2216	-0.1310
H16	-0.0108	-0.0912	-0.1602
H17	-0.1725	-0.0557	-0.1163
H18	0.1895	-0.2018	0.0497
H19	0.0811	-0.3349	0.0881
H20	0.1400	-0.2241	0.2176
H21	0.0261	0.0587	0.2403
H22	-0.0876	0.2301	0.1249
H23	0.2228	0.0760	0.1067
H24	0.2424	0.1875	-0.0970
H25	-0.0742	0.1911	-0.1158
H26	-0.0283	0.1974	-0.3631
H27	0.1569	0.1840	-0.3340